**Heats of reaction, calculated (gas phase, 298.15 K, from a machine-learned potential, ±2 kJ/mol)**

reaction                                                                  type                                heat of reaction (kJ/mol)  Gibbs energy of reaction (kJ/mol)  log10 K
C#CC1=NNCC1 + C (methane) ⇌ C#C (acetylene) + CC1=NNCC1                   exchange of groups with methane     22.2                       21.8                               -3.8
C#CC1=NNCC1 + ClCl (chlorine) ⇌ C#CC1=NNC(Cl)C1 + Cl (hydrogen chloride)  chlorination of a saturated carbon  -140.3                     -138.2                             24.2